**Spring of single atoms of Al, Cl and H, Al8H8Cl8, calculated**

Start (Å):
H 2.11 1.48 0.42
Al 0.76 2.38 0.73
Cl -0.95 2.42 0.90
H -2.26 1.42 1.39
Al -2.59 -0.21 1.77
Cl -1.87 -1.80 2.13
H -0.49 -2.64 2.39
Al 1.16 -2.32 2.69
Cl 2.25 -1.03 3.17
H 2.55 0.37 3.43
Al 1.69 1.87 3.87
Cl 0.13 2.52 4.16
H -1.40 2.20 4.50
Al -2.34 1.07 4.83
Cl -2.38 -0.65 5.15
H -1.57 -1.96 5.55
Al -0.08 -2.50 5.94
Cl 1.47 -2.07 6.13
H 2.37 -0.76 6.52
Al 2.46 0.82 6.96
Cl 1.41 2.14 7.17
H -0.20 2.54 7.62
Al -1.62 1.94 7.97
Cl -2.45 0.58 8.35

Relaxed: Al7H7Cl7 and AlHCl
Energy released: 4377 kJ/mol, ±2%

Relaxed positions (Å):
H 3.49 3.57 2.90
Al 2.29 2.70 2.36
Cl 1.86 2.93 0.32
H -2.63 -0.71 2.10
Al -3.35 -1.31 3.37
Cl -1.74 -2.48 4.52
H 0.58 -3.87 3.73
Al 2.32 -4.74 3.43
Cl 0.53 -0.94 2.43
H 2.06 0.32 4.69
Al 0.83 1.08 3.64
Cl -1.25 2.05 2.90
H -3.67 3.39 4.19
Al -2.56 2.41 4.72
Cl -3.72 0.38 4.85
H 0.76 -1.60 5.62
Al 0.57 -2.31 4.17
Cl 2.96 -2.60 4.10
H -0.14 0.48 4.89
Al 1.08 0.16 6.11
Cl 1.08 2.65 6.14
H -1.24 3.41 8.10
Al -1.12 2.49 6.84
Cl -0.82 0.36 7.59

Heated to 2200 K, 1.5 ps at each temperature: 2 AlHCl2, 2 AlH2Cl, 2 AlCl and 2 AlH